## Reaction enthalpies from bond strengths (calculated, gas phase, 298.15 K, bond dissociation enthalpies in kJ/mol, machine-learned potential, ±2 kJ/mol)

C=CCC(=O)NCCN + O (water) -> NCCO (ethanolamine) + C=CCC(N)=O: ΔH 34 kJ/mol
  broken: C-N in C=CCC(=O)NCCN 413, O-H in O (water) 496
  formed: C-O in NCCO (ethanolamine) 405, N-H in C=CCC(N)=O 470

C=CCC(=O)NCCc1ccccc1 + [H][H] (hydrogen) -> NCCc1ccccc1 + C=CCC=O: ΔH 55 kJ/mol
  broken: N-C in C=CCC(=O)NCCc1ccccc1 412, H-H in [H][H] (hydrogen) 435
  formed: N-H in NCCc1ccccc1 420, C-H in C=CCC=O 372